**Computed geometry (gas phase, Å, at the energy minimum)**

C=C(OC)[C@@H]1CC[C@@H]1S(C)(=O)=O, C8H14O3S:

26
C=C(OC)[C@@H]1CC[C@@H]1S(C)(=O)=O
H -0.497 -1.157 -1.719
C 1.010 -0.681 -0.353
H 1.418 -3.353 1.443
C -1.473 0.294 -0.508
C -0.820 0.291 2.226
H -2.312 0.688 -2.480
O 0.746 -1.869 0.266
H 2.995 -0.340 0.317
S -1.302 1.357 0.905
C -1.644 1.175 -1.774
O -0.236 2.289 0.668
H 2.058 -1.747 1.870
H -1.563 -0.493 2.342
C -0.175 -0.274 -1.161
H -0.795 0.924 3.110
H 2.241 0.945 -0.774
C 2.152 0.002 -0.262
H -1.970 2.198 -1.610
O -2.617 1.850 1.203
H 0.163 -0.118 2.017
H 0.454 1.749 -1.704
H 0.114 0.748 -3.139
H -2.264 -0.411 -0.263
C -0.153 0.942 -2.104
H 2.677 -2.596 0.436
C 1.792 -2.415 1.047

Rotational constants (GHz): 1.246, 0.685, 0.553

C#CCC(=S)CSC, C6H8S2:

16
C#CCC(=S)CSC
S 0.200 1.892 0.343
H -1.804 -1.789 -0.336
S 0.165 -1.731 1.590
C 0.293 1.825 2.139
H -1.728 -0.065 -0.719
C 0.004 -0.816 0.260
H 1.145 0.330 -1.142
C 0.954 0.292 -0.069
H -0.283 0.992 2.536
H 1.890 0.181 0.472
C -0.687 -1.299 -2.052
H 1.328 1.747 2.464
C -1.156 -0.996 -0.700
H 0.079 -1.773 -4.132
C -0.271 -1.548 -3.155
H -0.130 2.759 2.501

Rotational constants (GHz): 1.817, 1.023, 0.722

C[Si](C)(C)[C@@H]1C[C@@H]2CCSC[C@H]2[C@H](CNc2cnn[nH]2)S1, C14H26N4S2Si:

47
C[Si](C)(C)[C@@H]1C[C@@H]2CCSC[C@H]2[C@H](CNc2cnn[nH]2)S1
N -4.570 -2.484 3.853
H -3.245 -1.025 -0.413
H 1.491 -0.451 -1.984
H 4.388 -0.002 -2.495
H -1.037 1.087 0.793
C -2.291 -1.334 0.015
H 2.795 -3.271 -0.225
N -3.491 -1.765 3.458
H -1.302 4.963 -1.023
C -1.345 3.889 -1.198
S 0.385 -1.346 -0.085
C -1.154 -0.535 -0.616
H 0.780 3.656 -1.319
H 3.529 0.517 1.642
H 5.580 -0.201 -1.213
H -1.535 3.730 -2.262
C 3.600 -0.546 1.405
H 3.335 -2.877 -1.854
C -3.338 -1.804 2.116
C 1.597 -0.290 -0.904
H -3.327 1.033 -0.078
H -1.433 -1.202 1.876
C 3.510 -2.678 -0.796
H 4.588 -0.889 1.715
H 4.513 -3.031 -0.550
C -1.175 0.966 -0.285
Si 3.339 -0.861 -0.415
H 2.102 1.786 -1.092
N -2.346 -1.104 1.451
H -4.658 -2.887 0.696
N -5.108 -2.971 2.783
H -2.156 -2.395 -0.226
C -0.056 3.213 -0.769
S -2.750 3.281 -0.249
C 1.342 1.180 -0.588
H -0.154 1.526 -2.084
H 4.505 1.193 -1.200
H 2.857 -1.074 2.003
C 4.561 0.127 -1.425
C -0.034 1.702 -1.005
H 0.112 3.413 0.292
H -1.226 -0.661 -1.700
C -4.386 -2.585 1.690
C -2.548 1.536 -0.648
H 1.464 1.345 0.487
H -2.754 1.386 -1.713
H -2.953 -1.259 4.138

Rotational constants (GHz): 0.273, 0.152, 0.107

C[Si](C)(C)[C@@H]1C[C@H]2CCSC[C@@H]2[C@H](CNc2cnn[nH]2)S1, C14H26N4S2Si:

47
C[Si](C)(C)[C@@H]1C[C@H]2CCSC[C@@H]2[C@H](CNc2cnn[nH]2)S1
N -2.136 -3.158 -3.612
H 0.896 -3.628 2.741
S 1.429 -0.656 -0.767
H 4.267 -1.339 1.478
H -1.559 1.641 0.246
H -1.924 4.110 0.498
C -0.091 0.439 1.255
H 2.784 0.104 3.808
H -0.178 0.649 2.325
H 0.773 3.105 1.530
H 3.869 -2.909 2.178
C -0.290 2.966 1.318
H -0.792 -0.371 1.040
H 2.032 0.765 1.059
N -0.892 -1.330 -2.671
C 0.322 0.517 -1.636
C 2.062 -0.714 3.808
C 0.265 1.834 -0.860
C -0.488 1.707 0.473
S -0.066 4.577 -0.938
H 1.116 -0.329 4.190
C -0.320 2.963 -1.707
N -3.412 -3.515 -3.899
H -0.800 2.830 2.276
H 0.817 0.690 -2.594
H -1.387 2.813 -1.883
H -3.833 -0.659 -2.556
H -0.259 -1.952 -2.182
H -1.607 -0.246 -1.000
N -4.170 -2.544 -3.503
H 1.300 2.112 -0.641
H -1.617 0.602 -2.549
H -0.683 5.097 1.266
C -3.401 -1.558 -2.952
C -0.848 4.214 0.649
H -1.379 -3.760 -3.881
Si 1.874 -1.453 2.102
H -0.372 -2.429 2.512
H 2.418 -1.468 4.513
C -1.045 -0.090 -1.927
C -2.083 -1.946 -3.019
C 0.577 -2.793 2.116
H 0.400 -3.175 1.110
H 3.427 -2.546 0.508
H 0.178 3.017 -2.676
C 1.319 -0.059 0.945
C 3.510 -2.124 1.510

Rotational constants (GHz): 0.235, 0.172, 0.113

C[Si](C)(C)[C@@H]1C[C@H]2CCSC[C@H]2[C@@H](CNc2cnn[nH]2)S1, C14H26N4S2Si:

47
C[Si](C)(C)[C@@H]1C[C@H]2CCSC[C@H]2[C@@H](CNc2cnn[nH]2)S1
C 0.490 0.694 0.564
C 0.484 1.554 -1.853
H 1.257 -0.065 0.397
C 0.756 1.894 -0.355
H 0.452 -0.130 -3.184
H -1.606 -0.485 -2.076
H 0.858 -2.538 0.680
H -1.074 2.900 0.249
H 1.422 -0.380 -1.754
H 0.373 -2.011 4.896
C -0.711 -0.707 -1.488
H 1.447 1.586 2.257
H 1.927 -2.597 -0.724
H -1.037 1.789 -3.358
H 1.312 1.974 -2.431
H 0.013 -4.267 -3.177
C -0.021 3.132 0.090
H -1.637 4.176 -2.679
H 0.812 -2.744 -3.555
N 0.541 -0.190 2.829
N 0.458 -1.028 5.080
C -2.018 -3.376 -0.779
H -0.184 -0.825 2.516
Si -0.461 -2.579 -1.426
H 0.374 3.524 1.027
H -0.919 -2.928 -3.842
H -1.632 1.966 -1.719
H -2.260 -3.016 0.222
C -0.662 3.717 -2.526
C 0.478 0.045 -2.105
H 1.821 2.128 -0.257
S -1.111 -0.081 0.192
C 0.709 1.100 5.003
H -2.869 -3.164 -1.428
H 1.089 -4.050 -0.196
H -0.036 3.955 -3.386
C -0.106 -3.182 -3.160
H -1.902 -4.460 -0.728
C 0.549 -0.006 4.201
S 0.143 4.490 -1.086
N 0.708 0.693 6.306
C -0.796 2.206 -2.376
C 0.528 1.035 2.044
H -0.317 1.680 2.314
C 0.987 -2.970 -0.313
H 0.821 2.133 4.733
N 0.551 -0.590 6.360

Rotational constants (GHz): 0.253, 0.171, 0.109

C[Si](C)(C)C[C@@H](O)[C@@H](O)S(C)(=O)=O, C7H18O4SSi:

31
C[Si](C)(C)C[C@@H](O)[C@@H](O)S(C)(=O)=O
Si 1.111 1.379 -1.275
H 1.736 2.547 0.821
O -1.083 -2.996 -0.328
H -0.023 3.346 -2.254
H -0.847 2.808 -0.788
H -2.889 -2.655 2.665
O -0.801 -1.121 2.947
H 2.898 0.316 -2.636
H 2.358 1.826 -3.369
S -1.665 -2.184 0.702
C 2.022 0.931 -2.844
H -1.637 0.624 0.704
O -2.605 -1.148 0.341
C -0.345 2.468 -1.693
H -1.074 1.933 -2.305
C -0.334 -1.396 1.661
H 2.640 3.183 -0.550
H -1.152 -0.220 2.900
H -3.214 -3.770 1.297
H 1.339 -0.972 -0.566
C -2.451 -3.246 1.870
H 1.376 0.372 -3.523
C 0.137 -0.104 0.976
H 3.115 1.649 0.174
C 2.257 2.267 -0.096
H -1.718 -3.949 2.256
O -0.852 0.896 1.200
H -0.296 -0.636 -1.074
H 0.999 0.224 1.561
H 0.465 -2.136 1.711
C 0.533 -0.236 -0.485

Rotational constants (GHz): 1.162, 0.340, 0.314